Computed enthalpies of homolysis (gas phase, 298.15 K, from a machine-learned potential, ±2 kJ/mol):

CS(=O)(=O)CN=C=N:

| bond | radicals formed | enthalpy of homolysis (kJ/mol) |
| --- | --- | --- |
| C-H | [CH2]S(=O)(=O)CN=C=N + [H] | 438.3 |
| C-H | CS(=O)(=O)[CH]N=C=N + [H] | 389.9 |
| N-H | CS(=O)(=O)CN=C=[N] + [H] | 387.3 |
| C-N | [CH2]S(C)(=O)=O + [N]=C=N | 319.0 |
| C-S | [CH3] + N=C=NC[S](=O)=O | 302.9 |
| C-S | C[S](=O)=O + [CH2]N=C=N | 266.5 |

N#Cc1cc(C=O)no1:

| bond | radicals formed | enthalpy of homolysis (kJ/mol) |
| --- | --- | --- |
| C-C | [C]#N + O=Cc1c[c]on1 | 559.0 |
| C-H | N#Cc1[c]c(C=O)no1 + [H] | 519.3 |
| C-C | N#Cc1c[c]no1 + [CH]=O | 421.5 |
| C-H | N#Cc1cc([C]=O)no1 + [H] | 391.1 |

CC(C)COCC(C)C:

| bond | radicals formed | enthalpy of homolysis (kJ/mol) |
| --- | --- | --- |
| C-H | [CH2]C(C)COCC(C)C + [H] | 426.0 |
| C-H | C[C](C)COCC(C)C + [H] | 410.0 |
| C-H | CC(C)[CH]OCC(C)C + [H] | 399.3 |
| C-C | [CH3] + C[CH]COCC(C)C | 374.0 |
| C-O | [CH2]C(C)C + CC(C)C[O] | 361.6 |
| C-C | C[CH]C + [CH2]OCC(C)C | 357.8 |

CS(=O)C1C2CC21:

| bond | radicals formed | enthalpy of homolysis (kJ/mol) |
| --- | --- | --- |
| C-H | CS(=O)C1[C]2CC21 + [H] | 473.6 |
| C-H | [CH2]S(=O)C1C2CC21 + [H] | 422.5 |
| C-H | CS(=O)C1C2[CH]C21 + [H] | 420.4 |
| C-H | CS(=O)[C]1C2CC12 + [H] | 408.5 |
| C-S | C[S]=O + [CH]1C2CC12 | 227.4 |
| C-S | [CH3] + O=[S]C1C2CC21 | 227.0 |

NCC1CC(N)OC1=O:

| bond | radicals formed | enthalpy of homolysis (kJ/mol) |
| --- | --- | --- |
| N-H | [NH]C1CC(CN)C(=O)O1 + [H] | 435.9 |
| N-H | [NH]CC1CC(N)OC1=O + [H] | 424.1 |
| C-H | NCC1[CH]C(N)OC1=O + [H] | 422.1 |
| C-H | NCC1C[C](N)OC1=O + [H] | 405.6 |
| C-H | NC[C]1CC(N)OC1=O + [H] | 393.5 |
| C-N | NCC1C[CH]OC1=O + [NH2] | 385.7 |
| C-H | N[CH]C1CC(N)OC1=O + [H] | 384.3 |
| C-N | [NH2] + [CH2]C1CC(N)OC1=O | 368.7 |
| C-C | [CH2]N + NC1C[CH]C(=O)O1 | 333.9 |

COc1cc(C)on1:

| bond | radicals formed | enthalpy of homolysis (kJ/mol) |
| --- | --- | --- |
| C-H | COc1[c]c(C)on1 + [H] | 510.9 |
| C-C | COc1c[c]on1 + [CH3] | 470.3 |
| C-O | C[O] + Cc1c[c]no1 | 451.3 |
| C-H | [CH2]Oc1cc(C)on1 + [H] | 416.4 |
| C-H | [CH2]c1cc(OC)no1 + [H] | 378.7 |
| C-O | [CH3] + Cc1cc([O])no1 | 293.4 |

CN=CCCOC:

| bond | radicals formed | enthalpy of homolysis (kJ/mol) |
| --- | --- | --- |
| C-H | CN=[C]CCOC + [H] | 408.5 |
| C-H | [CH2]OCCC=NC + [H] | 406.5 |
| C-H | CN=CC[CH]OC + [H] | 400.7 |
| C-C | [CH]=NC + [CH2]COC | 379.8 |
| C-H | CN=C[CH]COC + [H] | 374.2 |
| C-H | [CH2]N=CCCOC + [H] | 374.0 |
| C-O | [CH2]CC=NC + C[O] | 362.6 |
| C-O | CN=CCC[O] + [CH3] | 355.7 |
| C-C | [CH2]C=NC + [CH2]OC | 316.8 |
| C-N | [CH3] + COCCC=[N] | 310.7 |

C=CCSCNC(C)=O:

| bond | radicals formed | enthalpy of homolysis (kJ/mol) |
| --- | --- | --- |
| C-H | [CH]=CCSCNC(C)=O + [H] | 465.8 |
| C-H | C=[C]CSCNC(C)=O + [H] | 456.0 |
| N-H | C=CCSC[N]C(C)=O + [H] | 448.1 |
| C-H | [CH2]C(=O)NCSCC=C + [H] | 411.7 |
| C-N | C=CCSC[NH] + C[C]=O | 404.3 |
| C-C | [CH]=C + [CH2]SCNC(C)=O | 398.2 |
| C-H | C=CCS[CH]NC(C)=O + [H] | 386.7 |
| C-N | [CH2]SCC=C + CC([NH])=O | 376.3 |
| C-C | C=CCSCN[C]=O + [CH3] | 369.8 |
| C-H | C=C[CH]SCNC(C)=O + [H] | 347.5 |
| C-S | C=CC[S] + [CH2]NC(C)=O | 293.5 |
| C-S | [CH2]C=C + CC(=O)NC[S] | 260.4 |